**Electron affinities of radicals, calculated (gas phase, 298.15 K, ±2 kJ/mol)**

radical	anion	electron affinity (kJ/mol)
C[N]C(=O)CC=O	C[N-]C(=O)CC=O	296.0
CNC(=O)[CH]C=O	CNC(=O)[CH-]C=O	272.1
CSC[N]C(=O)CCN	CSC[N-]C(=O)CCN	292.7
CSCNC(=O)[CH]CN	CSCNC(=O)[CH-]CN	173.4
[CH2]C(=O)c1nc(F)co1	[CH2-]C(=O)c1nc(F)co1	231.5
CC1[N]CCCCN1	CC1[N-]CCCCN1	87.7
CC(C)c1ccc([S])s1	CC(C)c1ccc([S-])s1	212.8
[NH]C(=O)CSCC(=O)O	[NH-]C(=O)CSCC(=O)O	366.6
NC(=O)[CH]SCC(=O)O	NC(=O)[CH-]SCC(=O)O	245.6
NC(=O)CS[CH]C(=O)O	NC(=O)CS[CH-]C(=O)O	250.4
[CH2]C(=O)C1(NN)CC1	[CH2-]C(=O)C1(NN)CC1	203.1
CC(=O)C1([N]N)CC1	CC(=O)C1([N-]N)CC1	62.8
CC(=O)C1(N[NH])CC1	CC(=O)C1(N[NH-])CC1	44.8